A relaxed molecule: computed positions (Å); atoms in no particular order

atom	x (Å)	y (Å)	z (Å)
O1	-0.42	-1.21	-2.48
P2	0.13	-0.23	-1.56
O3	1.36	0.54	-2.09
C4	-1.03	1.37	0.22
H5	-1.11	0.57	0.96
O6	1.09	-2.87	1.26
O7	-0.92	0.84	-1.09
H8	0.71	3.41	1.92
O9	1.15	2.38	-0.08
H10	1.53	1.33	-1.54
H11	-0.60	-2.64	-1.46
H12	1.04	-2.77	2.21
O13	-0.47	-3.11	-0.60
C14	0.14	2.25	0.57
O15	0.64	-0.91	-0.21
O16	-1.13	-1.65	1.45
O17	-0.07	2.88	1.73
P18	-0.10	-2.14	0.55
H19	-1.94	1.96	0.25

Bonds of each atom but hydrogen, with their lengths:
O1: P2 1.45
P2: O1 1.45, O3 1.54, O7 1.57, O15 1.60
O3: P2 1.54, H10 0.98
C4: H5 1.09, O7 1.42, C14 1.51, H19 1.08
O6: H12 0.96, P18 1.57
O7: P2 1.57, C4 1.42
O9: C14 1.21
O13: H11 0.99, P18 1.55
C14: C4 1.51, O9 1.21, O17 1.34
O15: P2 1.60, P18 1.62
O16: P18 1.45
O17: H8 0.96, C14 1.34
P18: O6 1.57, O13 1.55, O15 1.62, O16 1.45

Double bonds: O1=P2, O9=C14, O16=P18

SMILES: O=C(O)CO[P@@](=O)(O)OP(=O)(O)O

Atoms in the order of the SMILES: O9, C14, O17, C4, O7, P2, O1, O3, O15, P18, O16, O13, O6